## Acidities, computed (gas phase, 298.15 K, from a machine-learned potential, ±0.02 eV)

### COc1cccc(OCC(=O)O)c1

| ion formed | atom | deprotonation enthalpy (eV) |
| --- | --- | --- |
| COc1cccc(OCC(=O)[O-])c1 | O | 14.477 |
| COc1cccc(O[CH-]C(=O)O)c1 | C | 15.532 |

### COc1cccc(OCC(N)=O)c1

| ion formed | atom | deprotonation enthalpy (eV) |
| --- | --- | --- |
| COc1cccc(OCC([NH-])=O)c1 | N | 15.312 |
| COc1cccc(O[CH-]C(N)=O)c1 | C | 15.909 |

### COc1cccc(OCC=O)c1

| ion formed | atom | deprotonation enthalpy (eV) |
| --- | --- | --- |
| COc1cccc(O[CH-]C=O)c1 | C | 15.271 |

### COc1cccc(OCCO)c1

| ion formed | atom | deprotonation enthalpy (eV) |
| --- | --- | --- |
| COc1cccc(OCC[O-])c1 | O | 16.070 |